Proton affinities (calculated, isolated molecules, 298.15 K, machine-learned potential, ±0.5 kcal/mol)

COCN=CCC1CC1

ion formed	atom	proton affinity (kcal/mol)
COC[NH+]=CCC1CC1	N	228.0
C[OH+]CN=CCC1CC1	O	198.7

COCN=CCCN

ion formed	atom	proton affinity (kcal/mol)
COC[NH+]=CCCN	N	234.3
COCN=CCC[NH3+]	N	231.3

COCN=CCN

ion formed	atom	proton affinity (kcal/mol)
COC[NH+]=CCN	N	230.7
COCN=CC[NH3+]	N	226.1
C[OH+]CN=CCN	O	196.6